Conformers (calculated, isolated molecules, atoms numbered as in the SMILES, hydrogens last, ±0.4 kJ/mol)

COC(=O)C/C=C/Cc1ccccc1:

conformer: shape, energy above the lowest (kJ/mol)
- 1: C1-O2-C3-O4 0°; O2-C3-C5-C6 171°; C3-C5-C6-C7 -122°; C6-C7-C8-C9 -115°; C7-C8-C9-C10 58°, 0.0
- 2: C1-O2-C3-O4 1°; O2-C3-C5-C6 -167°; C3-C5-C6-C7 125°; C6-C7-C8-C9 116°; C7-C8-C9-C10 113°, 0.3
- 3: C1-O2-C3-O4 -1°; O2-C3-C5-C6 163°; C3-C5-C6-C7 -127°; C6-C7-C8-C9 118°; C7-C8-C9-C10 -71°, 1.6
- 4: C1-O2-C3-O4 1°; O2-C3-C5-C6 62°; C3-C5-C6-C7 114°; C6-C7-C8-C9 1°; C7-C8-C9-C10 88°, 1.7
- 5: C1-O2-C3-O4 0°; O2-C3-C5-C6 174°; C3-C5-C6-C7 -121°; C6-C7-C8-C9 4°; C7-C8-C9-C10 92°, 1.7

COC(=O)C/C=C\Cc1ccccc1:

- 1: C1-O2-C3-O4 -2°; O2-C3-C5-C6 -81°; C3-C5-C6-C7 -100°; C6-C7-C8-C9 117°; C7-C8-C9-C10 100°, 0.0
- 2: C1-O2-C3-O4 2°; O2-C3-C5-C6 75°; C3-C5-C6-C7 97°; C6-C7-C8-C9 -116°; C7-C8-C9-C10 84°, 0.1
- 3: C1-O2-C3-O4 -1°; O2-C3-C5-C6 -90°; C3-C5-C6-C7 114°; C6-C7-C8-C9 -117°; C7-C8-C9-C10 -120°, 1.8
- 4: C1-O2-C3-O4 -1°; O2-C3-C5-C6 -152°; C3-C5-C6-C7 104°; C6-C7-C8-C9 -57°; C7-C8-C9-C10 144°, 2.5
- 5: C1-O2-C3-O4 -1°; O2-C3-C5-C6 146°; C3-C5-C6-C7 -130°; C6-C7-C8-C9 112°; C7-C8-C9-C10 -82°, 4.8

COC(=O)C/C=C\N:

- 1: C1-O2-C3-O4 2°; O2-C3-C5-C6 96°; C3-C5-C6-C7 72°; C6-C7-N8-H16 -32°; hydrogen bond N8-H···O4 2.11 Å, 0.0
- 2: C1-O2-C3-O4 3°; O2-C3-C5-C6 87°; C3-C5-C6-C7 68°; C6-C7-N8-H16 2°; hydrogen bond N8-H···O4 2.21 Å, 5.5
- 3: C1-O2-C3-O4 0°; O2-C3-C5-C6 178°; C3-C5-C6-C7 -177°; C6-C7-N8-H16 154°, 11.4